Bond dissociation enthalpy by substituent, computed (gas phase, 298.15 K, machine-learned potential, ±0.5 kcal/mol)

substituent,molecule,product,bond dissociation enthalpy (kcal/mol)
carboxy,CC(C)CCC(C)C(=O)O,CC(C)CC[CH]C(=O)O + [CH3],82.4
methylthio,CSC(C)CCC(C)C,CS[CH]CCC(C)C + [CH3],82.3
methoxycarbonyl,COC(=O)C(C)CCC(C)C,COC(=O)[CH]CCC(C)C + [CH3],83.1
nitro,CC(C)CCC(C)[N+](=O)[O-],CC(C)CC[CH][N+](=O)[O-] + [CH3],87.9
chloro,CC(C)CCC(C)Cl,CC(C)CC[CH]Cl + [CH3],88.6
ethyl,CCC(C)CCC(C)C,CC[CH]CCC(C)C + [CH3],87.6
acetyl,CC(=O)C(C)CCC(C)C,CC(=O)[CH]CCC(C)C + [CH3],80.5
mercapto,CC(C)CCC(C)S,CC(C)CC[CH]S + [CH3],83.7
vinyl,C=CC(C)CCC(C)C,C=C[CH]CCC(C)C + [CH3],74.6
ethynyl,C#CC(C)CCC(C)C,C#C[CH]CCC(C)C + [CH3],78.0
formyl,CC(C)CCC(C)C=O,CC(C)CC[CH]C=O + [CH3],79.4
phenyl,CC(C)CCC(C)c1ccccc1,CC(C)CC[CH]c1ccccc1 + [CH3],77.3
tert-butyl,CC(C)CCC(C)C(C)(C)C,CC(C)CC[CH]C(C)(C)C + [CH3],85.9
benzyl,CC(C)CCC(C)Cc1ccccc1,CC(C)CC[CH]Cc1ccccc1 + [CH3],88.8
hydroxymethyl,CC(C)CCC(C)CO,CC(C)CC[CH]CO + [CH3],88.5
fluoro,CC(C)CCC(C)F,CC(C)CC[CH]F + [CH3],92.5
dimethoxyphosphoryloxy,COP(=O)(OC)OC(C)CCC(C)C,COP(=O)(OC)O[CH]CCC(C)C + [CH3],90.6
H,CCCCC(C)C,[CH3] + [CH2]CCC(C)C,89.4
acetoxy,CC(=O)OC(C)CCC(C)C,CC(=O)O[CH]CCC(C)C + [CH3],89.9
cyano,CC(C)CCC(C)C#N,CC(C)CC[CH]C#N + [CH3],81.9